**Calculated bond dissociation enthalpy by substituent (isolated molecules, 298.15 K, ±2 kJ/mol)**

substituent: molecule | product | bond dissociation enthalpy (kJ/mol)
methoxycarbonyl: C=CC(C)CCC(=O)OC | C=CC(C)[CH]CC(=O)OC + [H] | 416.8
chloro: C=CC(C)CCCl | C=CC(C)[CH]CCl + [H] | 413.0
methylthio: C=CC(C)CCSC | C=CC(C)[CH]CSC + [H] | 410.7
acetoxy: C=CC(C)CCOC(C)=O | C=CC(C)[CH]COC(C)=O + [H] | 420.4
H: C=CC(C)CC | C=CC(C)[CH]C + [H] | 413.7

methylthio: CSCC=C=CCCO | CSC[C]=C=CCCO + [H] | 369.8
cyclobutyl: OCCC=C=CCC1CCC1 | OCCC=C=[C]CC1CCC1 + [H] | 360.2
isopropyl: CC(C)CC=C=CCCO | CC(C)C[C]=C=CCCO + [H] | 362.3
H: CC=C=CCCO | C[C]=C=CCCO + [H] | 363.1
cyanomethyl: N#CCCC=C=CCCO | N#CCC[C]=C=CCCO + [H] | 379.8